# Computed conformers (isolated molecules, atoms numbered as in the SMILES, hydrogens last, machine-learned potential, ±0.1 kcal/mol)

## NC(=O)[C@@H]1C=C[C@@H](C(N)=O)C=C1

conformer: shape | energy above the lowest (kcal/mol)
1: H13-N1-C2-O3 -174°; N1-C2-C4-C5 27°; C6-C7-C8-N9 98°; C7-C8-N9-H19 -172° | 0.00
2: H13-N1-C2-O3 177°; N1-C2-C4-C5 -165°; C6-C7-C8-N9 25°; C7-C8-N9-H19 2° | 2.33
3: H13-N1-C2-O3 178°; N1-C2-C4-C5 -155°; C6-C7-C8-N9 -75°; C7-C8-N9-H19 178° | 4.26

## COC(=O)[C@]12C[C@H]([C@@H](O)c3cnccn3)CC[C@H]1COCN2

1: C1-O2-C3-O4 0°; O2-C3-C5-C6 -84°; C6-C7-C8-O9 169°; C7-C8-O9-H30 102°; C7-C8-C10-C11 82°; C3 on C5 equatorial; N22 on C5 axial; C8 on C7 equatorial; C19 on C18 equatorial; C3 on C5 axial; C6 on C5 equatorial; C17 on C18 axial; hydrogen bond O9-H···N15 2.05 Å | 0.00
2: C1-O2-C3-O4 -1°; O2-C3-C5-C6 -80°; C6-C7-C8-O9 -56°; C7-C8-O9-H30 -165°; C7-C8-C10-C11 -103°; C3 on C5 equatorial; N22 on C5 axial; C8 on C7 equatorial; C19 on C18 equatorial; C3 on C5 axial; C6 on C5 equatorial; C17 on C18 axial | 0.93
3: C1-O2-C3-O4 0°; O2-C3-C5-C6 -83°; C6-C7-C8-O9 175°; C7-C8-O9-H30 -170°; C7-C8-C10-C11 -88°; C3 on C5 equatorial; N22 on C5 axial; C8 on C7 equatorial; C19 on C18 equatorial; C3 on C5 axial; C6 on C5 equatorial; C17 on C18 axial | 1.59
4: C1-O2-C3-O4 3°; O2-C3-C5-C6 -87°; C6-C7-C8-O9 168°; C7-C8-O9-H30 101°; C7-C8-C10-C11 83°; hydrogen bond O9-H···N15 2.05 Å | 2.80
5: C1-O2-C3-O4 -1°; O2-C3-C5-C6 -82°; C6-C7-C8-O9 59°; C7-C8-O9-H30 40°; C7-C8-C10-C11 -84°; C3 on C5 equatorial; N22 on C5 axial; C8 on C7 equatorial; C19 on C18 equatorial; C3 on C5 axial; C6 on C5 equatorial; C17 on C18 axial | 3.10